# Computed conformers (gas phase, atoms numbered as in the SMILES, hydrogens last, from a machine-learned potential, ±0.1 kcal/mol)

## O=C(Cc1ccncc1)C1CC1

conformer	shape	relative energy (kcal/mol)
1	O1-C2-C3-C4 111°; C2-C3-C4-C5 119°; O1-C2-C10-C11 -33°	0.00
2	O1-C2-C3-C4 -111°; C2-C3-C4-C5 61°; O1-C2-C10-C11 -29°	0.01
3	O1-C2-C3-C4 106°; C2-C3-C4-C5 116°; O1-C2-C10-C11 -33°	0.02
4	O1-C2-C3-C4 2°; C2-C3-C4-C5 98°; O1-C2-C10-C11 -33°	0.68
5	O1-C2-C3-C4 8°; C2-C3-C4-C5 118°; O1-C2-C10-C11 -31°	0.69

## O=C(Cl)CC1CC1

conformer	shape	relative energy (kcal/mol)
1	O1-C2-C4-C5 5°; C2-C4-C5-C6 85°	0.00
2	O1-C2-C4-C5 -111°; C2-C4-C5-C6 77°	0.22
3	O1-C2-C4-C5 80°; C2-C4-C5-C6 -42°	2.04

## O=C(Cl)CC1CCC1

conformer	shape	relative energy (kcal/mol)
1	O1-C2-C4-C5 -2°; C2-C4-C5-C6 -69°	0.00
2	O1-C2-C4-C5 107°; C2-C4-C5-C6 -169°	0.31
3	O1-C2-C4-C5 -2°; C2-C4-C5-C6 -74°	0.72
4	O1-C2-C4-C5 104°; C2-C4-C5-C6 -168°	1.00
5	O1-C2-C4-C5 80°; C2-C4-C5-C6 -58°	1.55

## O=C(Cl)CCCO

conformer	shape	relative energy (kcal/mol)
1	O1-C2-C4-C5 5°; C2-C4-C5-C6 71°; C4-C5-C6-O7 60°; C5-C6-O7-H14 -175°	0.00
2	O1-C2-C4-C5 0°; C2-C4-C5-C6 -179°; C4-C5-C6-O7 -60°; C5-C6-O7-H14 -180°	0.39
3	O1-C2-C4-C5 -3°; C2-C4-C5-C6 -74°; C4-C5-C6-O7 -59°; C5-C6-O7-H14 -73°	0.62
4	O1-C2-C4-C5 95°; C2-C4-C5-C6 -52°; C4-C5-C6-O7 -53°; C5-C6-O7-H14 85°	0.68
5	O1-C2-C4-C5 -6°; C2-C4-C5-C6 -73°; C4-C5-C6-O7 -178°; C5-C6-O7-H14 -71°	1.36

## O=C(Cl)C[SiH3]

conformer	shape	relative energy (kcal/mol)
1	O1-C2-C4-Si5 98°	0.00
2	O1-C2-C4-Si5 0°	1.47

## O=C(Cl)Cc1ccccc1

conformer	shape	relative energy (kcal/mol)
1	O1-C2-C4-C5 105°; C2-C4-C5-C6 104°	0.00
2	O1-C2-C4-C5 0°; C2-C4-C5-C6 -89°	0.25
3	O1-C2-C4-C5 4°; C2-C4-C5-C6 -72°	0.28